# Computed bond lengths and angles of OCc1nc(OCC/C=C\c2ncno2)ncc1N[C@@H]1C[C@H]1Cl (gas phase, atoms numbered as in the SMILES, hydrogens last)

bond: length (Å)
O1-C2: 1.426
C2-C3: 1.502
C3:N4: 1.332
N4:C5: 1.330
C5-O6: 1.349
O6-C7: 1.425
C7-C8: 1.530
C8-C9: 1.497
C9=C10: 1.341
C10-C11: 1.451
C11:N12: 1.305
N12:C13: 1.370
C13:N14: 1.301
N14:O15: 1.401
C5:N16: 1.325
N16:C17: 1.332
C17:C18: 1.395
C18-N19: 1.393
N19-C20: 1.424
C20-C21: 1.505
C21-C22: 1.494
C22-Cl23: 1.754
C18:C3: 1.400
C22-C20: 1.496
O15:C11: 1.336
O1-H24: 0.960
C2-H25: 1.089
C2-H26: 1.091
C7-H27: 1.089
C7-H28: 1.086
C8-H29: 1.093
C8-H30: 1.086
C9-H31: 1.085
C10-H32: 1.081
C13-H33: 1.076
C17-H34: 1.082
N19-H35: 1.010
C20-H36: 1.087
C21-H37: 1.079
C21-H38: 1.079
C22-H39: 1.079

angle: value (degrees)
O1-C2-C3: 112.6
C2-C3-N4: 117.4
C2-C3-C18: 120.7
N4-C3-C18: 121.9
C3-N4-C5: 116.7
N4-C5-O6: 118.9
N4-C5-N16: 126.7
O6-C5-N16: 114.4
C5-O6-C7: 116.8
O6-C7-C8: 110.8
C7-C8-C9: 113.0
C8-C9-C10: 129.5
C9-C10-C11: 128.3
C10-C11-N12: 125.0